Calculated electron affinities of radicals (isolated molecules, 298.15 K, ±0.5 kcal/mol)

radical	anion	electron affinity (kcal/mol)
COC1([CH]C(=O)c2ccccc2)CCCCCC1	COC1([CH-]C(=O)c2ccccc2)CCCCCC1	55.8
COC[CH]C(=O)C=C[Si](C)(C)C	COC[CH-]C(=O)C=C[Si](C)(C)C	53.5
[O]C(=O)c1cc(Cl)ccn1	O=C([O-])c1cc(Cl)ccn1	87.0